# Conformers (computed, gas phase, atoms numbered as in the SMILES, hydrogens last, machine-learned potential, ±0.1 kcal/mol)

## CC(=O)C(O)O

conformer: shape, energy above the lowest (kcal/mol)
1: C1-C2-C4-O5 177°; C2-C4-O5-H11 17°; C2-C4-O6-H12 -171°; hydrogen bond O5-H···O3 2.04 Å, 0.00
2: C1-C2-C4-O5 63°; C2-C4-O5-H11 84°; C2-C4-O6-H12 -7°; hydrogen bond O6-H···O3 1.97 Å, 0.45

## OC/C(C[SiH3])=N/O

1: H8-O1-C2-C3 6°; O1-C2-C3-C4 175°; C2-C3-C4-Si5 -95°; C3-N6-O7-H16 -180°; hydrogen bond O1-H···N6 2.04 Å, 0.00
2: H8-O1-C2-C3 -66°; O1-C2-C3-C4 -62°; C2-C3-C4-Si5 -93°; C3-N6-O7-H16 180°, 0.55
3: H8-O1-C2-C3 65°; O1-C2-C3-C4 51°; C2-C3-C4-Si5 -102°; C3-N6-O7-H16 180°, 1.01

## NCCC(N)=S

1: H7-N1-C2-C3 69°; N1-C2-C3-C4 71°; C2-C3-C4-N5 -42°; C3-C4-N5-H13 4°; hydrogen bond N5-H···N1 2.02 Å, 0.00
2: H7-N1-C2-C3 -161°; N1-C2-C3-C4 -61°; C2-C3-C4-N5 88°; C3-C4-N5-H13 -175°, 1.76
3: H7-N1-C2-C3 55°; N1-C2-C3-C4 61°; C2-C3-C4-N5 -144°; C3-C4-N5-H13 -177°, 2.85
4: H7-N1-C2-C3 -54°; N1-C2-C3-C4 66°; C2-C3-C4-N5 86°; C3-C4-N5-H13 5°, 3.14
5: H7-N1-C2-C3 -174°; N1-C2-C3-C4 179°; C2-C3-C4-N5 -110°; C3-C4-N5-H13 179°, 3.62

## OB(OCCCN1CCCC1)c1nnc[nH]1

1: H17-O1-B2-O3 15°; O1-B2-O3-C4 12°; B2-O3-C4-C5 -98°; O3-C4-C5-C6 63°; C4-C5-C6-N7 52°; hydrogen bond O1-H···N7 1.79 Å, 0.00
2: H17-O1-B2-O3 180°; O1-B2-O3-C4 -5°; B2-O3-C4-C5 -137°; O3-C4-C5-C6 58°; C4-C5-C6-N7 51°, 1.67
3: H17-O1-B2-O3 -179°; O1-B2-O3-C4 1°; B2-O3-C4-C5 126°; O3-C4-C5-C6 63°; C4-C5-C6-N7 176°, 2.82
4: H17-O1-B2-O3 -180°; O1-B2-O3-C4 1°; B2-O3-C4-C5 128°; O3-C4-C5-C6 64°; C4-C5-C6-N7 180°, 5.72
5: H17-O1-B2-O3 0°; O1-B2-O3-C4 -1°; B2-O3-C4-C5 176°; O3-C4-C5-C6 61°; C4-C5-C6-N7 -176°, 8.78

## CS[C@](O)(C#N)Cc1ccc(N)cc1

1: C1-S2-C3-O4 63°; S2-C3-O4-H18 63°; S2-C3-C7-C8 -66°; C3-C7-C8-C9 -85°; C10-C11-N12-H23 27°, 0.00
2: C1-S2-C3-O4 62°; S2-C3-O4-H18 170°; S2-C3-C7-C8 -174°; C3-C7-C8-C9 -85°; C10-C11-N12-H23 -156°, 0.02
3: C1-S2-C3-O4 154°; S2-C3-O4-H18 -53°; S2-C3-C7-C8 59°; C3-C7-C8-C9 -96°; C10-C11-N12-H23 -26°, 0.69
4: C1-S2-C3-O4 61°; S2-C3-O4-H18 52°; S2-C3-C7-C8 60°; C3-C7-C8-C9 -97°; C10-C11-N12-H23 -157°, 1.50
5: C1-S2-C3-O4 62°; S2-C3-O4-H18 51°; S2-C3-C7-C8 180°; C3-C7-C8-C9 -89°; C10-C11-N12-H23 26°, 1.58

## O=C(O)CC[C@H](Cl)Oc1ccccc1

1: O1-C2-O3-H15 0°; O1-C2-C4-C5 2°; C2-C4-C5-C6 67°; C4-C5-C6-Cl7 179°; C5-C6-O8-C9 -162°, 0.00
2: O1-C2-O3-H15 0°; O1-C2-C4-C5 0°; C2-C4-C5-C6 -66°; C4-C5-C6-Cl7 -59°; C5-C6-O8-C9 -163°, 0.11
3: O1-C2-O3-H15 0°; O1-C2-C4-C5 -2°; C2-C4-C5-C6 178°; C4-C5-C6-Cl7 65°; C5-C6-O8-C9 -162°, 0.64
4: O1-C2-O3-H15 0°; O1-C2-C4-C5 -4°; C2-C4-C5-C6 177°; C4-C5-C6-Cl7 -178°; C5-C6-O8-C9 -162°, 1.17
5: O1-C2-O3-H15 0°; O1-C2-C4-C5 0°; C2-C4-C5-C6 -177°; C4-C5-C6-Cl7 -63°; C5-C6-O8-C9 -163°, 1.29